Vibrations (calculated, isolated molecules, harmonic)

C(=C/C1CC1)/C=C/C1CCC1, C11H16:

Harmonic vibrations (cm^-1): 31, 52, 66, 94, 139, 167, 236, 261, 271, 387, 390, 431, 536, 621, 663, 761, 775, 787, 802, 828, 860, 864, 912, 915, 938, 950, 966, 967, 993, 1006, 1038, 1050, 1065, 1075, 1115, 1127, 1169, 1204, 1204, 1209, 1221, 1239, 1256, 1257, 1265, 1281, 1283, 1298, 1328, 1355, 1378, 1469, 1474, 1482, 1491, 1512, 1517, 1664, 1707, 3052, 3055, 3060, 3068, 3114, 3116, 3119, 3133, 3134, 3145, 3150, 3154, 3161, 3192, 3232, 3246
Zero-point energy: 631 kJ/mol
Entropy at 298.15 K (vibrations below 60 cm^-1 counted as 60): 446.2 J/(mol K)
Rotational constants (GHz): 3.750, 0.325, 0.322

C(=C/C1CCC1)/C=C/C1CC1, C11H16:

Harmonic vibrations (cm^-1): 28, 35, 67, 103, 141, 153, 233, 239, 312, 370, 394, 522, 557, 578, 657, 757, 784, 791, 796, 828, 834, 867, 913, 920, 937, 946, 972, 981, 1010, 1022, 1038, 1049, 1072, 1083, 1107, 1124, 1136, 1190, 1203, 1204, 1230, 1238, 1254, 1256, 1269, 1278, 1282, 1300, 1330, 1358, 1412, 1456, 1472, 1482, 1492, 1515, 1517, 1660, 1706, 3055, 3057, 3067, 3079, 3115, 3119, 3127, 3130, 3134, 3146, 3152, 3153, 3157, 3177, 3234, 3247
Zero-point energy: 632 kJ/mol
Entropy at 298.15 K (vibrations below 60 cm^-1 counted as 60): 445.0 J/(mol K)
Rotational constants (GHz): 2.511, 0.401, 0.374

O=C(Oc1ccnc2ncccc12)[C@H](CO)c1ccccn1, C16H13N3O3:

Harmonic vibrations (cm^-1): 20, 32, 44, 54, 64, 95, 134, 153, 176, 180, 216, 233, 276, 285, 301, 332, 408, 438, 477, 483, 498, 515, 539, 566, 574, 588, 634, 644, 647, 678, 691, 733, 760, 788, 796, 814, 834, 839, 850, 874, 897, 905, 920, 978, 980, 988, 990, 1015, 1021, 1022, 1022, 1050, 1070, 1074, 1096, 1107, 1124, 1167, 1171, 1174, 1209, 1215, 1234, 1274, 1278, 1283, 1288, 1324, 1334, 1382, 1388, 1402, 1432, 1438, 1464, 1480, 1499, 1510, 1518, 1537, 1598, 1622, 1647, 1651, 1665, 1822, 3034, 3055, 3125, 3161, 3165, 3182, 3184, 3190, 3204, 3210, 3216, 3218, 3666
Zero-point energy: 707 kJ/mol
Entropy at 298.15 K (vibrations below 60 cm^-1 counted as 60): 565.3 J/(mol K)
Rotational constants (GHz): 0.632, 0.161, 0.146

C[C@H](C[N+](=O)[O-])C(F)(F)F, C4H6F3NO2:

Harmonic vibrations (cm^-1): 32, 62, 73, 150, 212, 220, 260, 311, 393, 441, 482, 560, 575, 645, 661, 753, 835, 918, 937, 956, 1047, 1137, 1161, 1183, 1226, 1258, 1302, 1336, 1382, 1408, 1419, 1433, 1490, 1508, 1521, 1619, 3058, 3096, 3106, 3138, 3150, 3180
Zero-point energy: 297 kJ/mol
Entropy at 298.15 K (vibrations below 60 cm^-1 counted as 60): 414.3 J/(mol K)
Rotational constants (GHz): 2.601, 0.746, 0.725

C=Cc1ccc([C@](C)(O)c2noc(C)c2C)nc1, C14H16N2O2:

Harmonic vibrations (cm^-1): 26, 33, 39, 57, 92, 109, 144, 145, 165, 193, 230, 251, 262, 281, 283, 308, 316, 346, 369, 409, 434, 478, 495, 512, 536, 574, 619, 633, 654, 667, 682, 723, 735, 798, 801, 856, 868, 930, 941, 946, 959, 967, 1000, 1015, 1017, 1044, 1049, 1061, 1075, 1084, 1102, 1160, 1170, 1183, 1232, 1238, 1268, 1292, 1304, 1323, 1337, 1400, 1409, 1413, 1428, 1433, 1466, 1471, 1486, 1488, 1490, 1495, 1498, 1511, 1528, 1532, 1608, 1645, 1685, 1694, 3046, 3052, 3053, 3114, 3121, 3132, 3139, 3148, 3149, 3155, 3161, 3167, 3189, 3204, 3249, 3643
Zero-point energy: 725 kJ/mol
Entropy at 298.15 K (vibrations below 60 cm^-1 counted as 60): 559.4 J/(mol K)
Rotational constants (GHz): 0.743, 0.248, 0.231